# Enthalpies of isomers, computed (isolated molecules, 298.15 K)

## C18H14N2O2 (±0.3 kcal/mol)

isomer: relative enthalpy (kcal/mol)
COC(=O)c1ccc(/C=C/c2cnc3ccccc3n2)cc1: 0.0
COC(=O)c1ccc(/C=C\c2cnc3ccccc3n2)cc1: 3.8

## C14H29N3OS (±0.8 kcal/mol)

CC(=O)N[C@@H](N)[C@@](C)(CN)[C@H]1CCSC[C@@H]1C(C)C: 0.0
CC(C)(C)[C@@H]1CCCC[C@@H]2SC[C@H](N)CO[C@]21NN: 46.6

## C16H21N3O4S (±0.3 kcal/mol)

C[C@@]1(C(=O)OCCO[C@@H](O)c2nsc3cccnc23)CCCNC1: 0.0
C[C@@]1(C(=O)OCCO[C@H](O)c2nsc3cccnc23)CCCNC1: 2.5

## C4H9NO4 (±0.4 kcal/mol)

NC(O)(O)CCC(=O)O: 0.0
CC(=O)NCC(O)(O)O: 0.3
NC(=O)CC(O)(O)CO: 5.5
N[C@@](O)(CO)CC(=O)O: 7.6
NCCOC(=O)C(O)O: 25.5
CO[C@@H](N)C(=O)OCO: 32.9
CON[C@@H](CO)C(=O)O: 62.2
O=C(COO)NCCO: 83.9

## C10H10N6O5S (±0.9 kcal/mol)

CC(=O)Nc1nnccc1N(C(=O)O)S(=O)(=O)c1ncc[nH]1: 0.0
COC(=O)ONc1ccc(CO)c(NC(=O)c2nnsn2)n1: 29.2
CC(=O)Nc1ncccc1NS(=O)(=O)c1n[nH]cc1[N+](=O)[O-]: 65.5
Cc1conc1/N=C(\[C@@H]1Oc2nnncc2[C@@H]1O)S(N)(=O)=O: 88.6

## C9H15F3OSi (±0.2 kcal/mol)

C[Si](C)(C)/C(=C\OC(F)(F)F)C1CC1: 0.0
C[Si](C)(C)/C(=C/OC(F)(F)F)C1CC1: 0.1

## C10H12O4 (±0.6 kcal/mol)

CC(=O)OC(O)(O)Cc1ccccc1: 0.0
Cc1ccc(COC(=O)OCO)cc1: 12.2
COC(=O)OCc1ccc(OC)cc1: 27.9
COCOC(=O)[C@@H](O)c1ccccc1: 29.1
O=C(COc1ccccc1)CC(O)O: 31.5
COc1cccc(OCOC(C)=O)c1: 32.0
COCOc1cccc(OC(C)=O)c1: 34.1
C#CCCC(=O)O[C@@H](C=C)C(=O)OC: 68.7

## C11H11ClO2 (±0.6 kcal/mol)

C=C[C@@H](Cc1ccc(Cl)cc1)C(=O)O: 0.0
CC(=O)CC(=O)Cc1ccc(Cl)cc1: 1.6
C=CCOC(=O)Cc1ccc(Cl)cc1: 10.1
O=C(Cc1ccc(Cl)cc1)C[C@@H]1CO1: 30.4
O=C[C@@H](C[C@@H]1CO1)c1ccc(Cl)cc1: 35.2
C#CCOCOCc1ccc(Cl)cc1: 63.4